Reaction thermochemistry, calculated (gas phase, 298.15 K, from a machine-learned potential, ±0.7 kcal/mol)

reaction: type, reaction enthalpy (kcal/mol)
CSc1cnccc1S + nitric acid (O[N+](=O)[O-]) → CSc1c(S)ccnc1[N+](=O)[O-] + water (O): nitration of the aromatic ring with nitric acid, -26.0
CC(=O)c1cc(C(N)=O)ccn1 + chlorine (ClCl) → NC(=O)c1ccnc(C(=O)CCl)c1 + hydrogen chloride (Cl): chlorination of a saturated carbon, -24.1
CSCC(=O)NCC=O + hydroxylamine (NO) → CSCC(=O)NCC=NO + water (O): oxime formation, -12.0
COP(OC)OCS + chlorine (ClCl) → COP(OC)OC(S)Cl + hydrogen chloride (Cl): chlorination of a saturated carbon, -27.7
C=C(C)C=CCC(C)C + chlorine (ClCl) → C=C(C)C=CC(Cl)C(C)C + hydrogen chloride (Cl): chlorination of a saturated carbon, -30.7
COc1ccc2ccc(N(C)C)nc2c1 + nitric acid (O[N+](=O)[O-]) → COc1ccc2c([N+](=O)[O-])cc(N(C)C)nc2c1 + water (O): nitration of the aromatic ring with nitric acid, -26.7
CCC1CCCCCC1SC + methane (C) → ethane (CC) + CSC1CCCCCC1C: exchange of groups with methane, 2.3